Calculated reaction enthalpies from bond strengths (isolated molecules, 298.15 K, bond dissociation enthalpies in kJ/mol, ±2 kJ/mol):

NC1CC1C=CCF + N -> NN + FCC=CC1CC1: ΔH 124.8 kJ/mol
  broken: N-C in NC1CC1C=CCF 401.3, N-H in N 448.6
  formed: N-N in NN 273.5, C-H in FCC=CC1CC1 451.6

NCC1CN(O)CCO1 + CCl -> CO + NCC1CN(Cl)CCO1: ΔH -16.0 kJ/mol
  broken: O-N in NCC1CN(O)CCO1 262.6, C-Cl in CCl 349.7
  formed: O-C in CO 384.1, N-Cl in NCC1CN(Cl)CCO1 244.2

C#CCC(N)CC(C)=O + O -> CC(=O)CO + C#CCCN: ΔH 62.7 kJ/mol
  broken: C-C in C#CCC(N)CC(C)=O 331.6, O-H in O 496.4
  formed: C-O in CC(=O)CO 378.1, C-H in C#CCCN 387.2

CCCN=CCC(N)=O + O -> NC(=O)CC=NO + CCC: ΔH 133.9 kJ/mol
  broken: N-C in CCCN=CCC(N)=O 326.8, O-H in O 496.4
  formed: N-O in NC(=O)CC=NO 265.2, C-H in CCC 424.1

N#Cc1ncncn1 + CCl -> Cc1ncnc(C#N)n1 + Cl: ΔH -63.0 kJ/mol
  broken: C-H in N#Cc1ncncn1 457.8, C-Cl in CCl 349.7
  formed: C-C in Cc1ncnc(C#N)n1 439.4, H-Cl in Cl 431.1

CCCC(CN)CO + Cl -> CCCCl + NCCCO: ΔH 25.8 kJ/mol
  broken: C-C in CCCC(CN)CO 373.3, Cl-H in Cl 431.1
  formed: C-Cl in CCCCl 356.2, C-H in NCCCO 422.4

C#CC1CC1OC + Cl -> C#CC1(Cl)CC1OC + [H][H]: ΔH 77.3 kJ/mol
  broken: C-H in C#CC1CC1OC 418.5, Cl-H in Cl 431.1
  formed: C-Cl in C#CC1(Cl)CC1OC 336.9, H-H in [H][H] 435.4